Conformers of NCCC#CCCl (calculated, isolated molecules, atoms numbered as in the SMILES, hydrogens last, ±0.004 eV)

conformer: shape | energy above the lowest (eV)
- 1: H8-N1-C2-C3 -178°; N1-C2-C3-C4 -63° | 0.000
- 2: H8-N1-C2-C3 61°; N1-C2-C3-C4 59° | 0.014
- 3: H8-N1-C2-C3 -61°; N1-C2-C3-C4 -60° | 0.018
- 4: H8-N1-C2-C3 -172°; N1-C2-C3-C4 180° | 0.038
- 5: H8-N1-C2-C3 59°; N1-C2-C3-C4 -180° | 0.043

15
NCCC#CCCl conformer 1, 0.000 eV
N 0.050 0.921 -1.956
C 1.061 1.281 -0.970
C 1.513 0.033 -0.217
C 0.406 -0.567 0.526
C -0.548 -1.017 1.110
C -1.696 -1.562 1.810
Cl -3.174 -0.593 1.495
H -0.232 1.734 -2.485
H -0.779 0.578 -1.484
H 1.920 1.695 -1.496
H 0.724 2.028 -0.242
H 1.901 -0.691 -0.934
H 2.317 0.289 0.474
H -1.917 -2.573 1.484
H -1.547 -1.555 2.885

15
NCCC#CCCl conformer 2, 0.014 eV
N 1.341 0.530 -1.830
C 0.260 1.405 -1.412
C -0.968 0.702 -0.816
C -0.627 -0.084 0.367
C -0.303 -0.725 1.337
C 0.054 -1.492 2.516
Cl -0.738 -3.102 2.526
H 1.023 -0.104 -2.552
H 1.639 -0.045 -1.052
H 0.655 2.106 -0.678
H -0.062 1.989 -2.274
H -1.409 0.041 -1.566
H -1.726 1.442 -0.554
H 1.123 -1.675 2.563
H -0.262 -0.988 3.424

15
NCCC#CCCl conformer 3, 0.018 eV
N -2.228 0.666 0.363
C -1.172 1.620 0.072
C -0.081 1.127 -0.890
C 0.608 -0.051 -0.369
C 1.147 -1.023 0.101
C 1.818 -2.188 0.648
Cl 3.436 -2.425 -0.088
H -2.719 0.413 -0.485
H -1.829 -0.188 0.733
H -0.706 1.908 1.014
H -1.625 2.516 -0.350
H 0.646 1.923 -1.062
H -0.530 0.885 -1.856
H 1.978 -2.086 1.717
H 1.257 -3.096 0.455

15
NCCC#CCCl conformer 4, 0.038 eV
N 2.850 -0.143 0.946
C 1.513 0.317 0.585
C 0.667 -0.883 0.168
C -0.688 -0.489 -0.206
C -1.798 -0.120 -0.502
C -3.134 0.311 -0.866
Cl -3.143 2.000 -1.472
H 3.387 0.615 1.346
H 3.352 -0.445 0.121
H 1.061 0.779 1.461
H 1.498 1.059 -0.219
H 1.144 -1.388 -0.675
H 0.638 -1.597 0.991
H -3.544 -0.303 -1.662
H -3.805 0.287 -0.014